**Effects of one substituent (computed, isolated molecules, 298.15 K, from a machine-learned potential, ±0.5 kcal/mol)**

Bond dissociation enthalpy

substituent: molecule | product | bond dissociation enthalpy (kcal/mol)
phenyl: NC(=O)CC(=O)NCc1ccccc1 | NC(=O)[CH]C(=O)NCc1ccccc1 + [H] | 92.8
acetamido: CC(=O)NCNC(=O)CC(N)=O | CC(=O)NCNC(=O)[CH]C(N)=O + [H] | 92.8
aminomethyl: NCCNC(=O)CC(N)=O | NCCNC(=O)[CH]C(N)=O + [H] | 92.9
carbamoyl: NC(=O)CNC(=O)CC(N)=O | NC(=O)[CH]C(=O)NCC(N)=O + [H] | 92.9
isopropyl: CC(C)CNC(=O)CC(N)=O | CC(C)CNC(=O)[CH]C(N)=O + [H] | 92.9
dimethylphosphino: CP(C)CNC(=O)CC(N)=O | CP(C)CNC(=O)[CH]C(N)=O + [H] | 92.9
acetyl: CC(=O)CNC(=O)CC(N)=O | CC(=O)CNC(=O)[CH]C(N)=O + [H] | 92.9
hydroxymethyl: NC(=O)CC(=O)NCCO | NC(=O)[CH]C(=O)NCCO + [H] | 92.9
formyl: NC(=O)CC(=O)NCC=O | NC(=O)[CH]C(=O)NCC=O + [H] | 93.0
cyclopropyl: NC(=O)CC(=O)NCC1CC1 | NC(=O)[CH]C(=O)NCC1CC1 + [H] | 93.0
amino: NCNC(=O)CC(N)=O | NCNC(=O)[CH]C(N)=O + [H] | 93.0
methoxycarbonyl: COC(=O)CNC(=O)CC(N)=O | COC(=O)CNC(=O)[CH]C(N)=O + [H] | 93.0
mercapto: NC(=O)CC(=O)NCS | NC(=O)[CH]C(=O)NCS + [H] | 93.0
dimethylamino: CN(C)CNC(=O)CC(N)=O | CN(C)CNC(=O)[CH]C(N)=O + [H] | 93.0
ethyl: CCCNC(=O)CC(N)=O | CCCNC(=O)[CH]C(N)=O + [H] | 93.0
methyl: CCNC(=O)CC(N)=O | CCNC(=O)[CH]C(N)=O + [H] | 93.0
carboxy: NC(=O)CC(=O)NCC(=O)O | NC(=O)[CH]C(=O)NCC(=O)O + [H] | 93.0
methylsulfonyl: CS(=O)(=O)CNC(=O)CC(N)=O | CS(=O)(=O)CNC(=O)[CH]C(N)=O + [H] | 93.0
H: CNC(=O)CC(N)=O | CNC(=O)[CH]C(N)=O + [H] | 93.0
acetoxy: CC(=O)OCNC(=O)CC(N)=O | CC(=O)OCNC(=O)[CH]C(N)=O + [H] | 93.0
ethynyl: C#CCNC(=O)CC(N)=O | C#CCNC(=O)[CH]C(N)=O + [H] | 93.0
fluoro: NC(=O)CC(=O)NCF | NC(=O)[CH]C(=O)NCF + [H] | 93.1
hydroxy: NC(=O)CC(=O)NCO | NC(=O)[CH]C(=O)NCO + [H] | 93.1
bromo: NC(=O)CC(=O)NCBr | NC(=O)[CH]C(=O)NCBr + [H] | 93.1
tert-butyl: CC(C)(C)CNC(=O)CC(N)=O | CC(C)(C)CNC(=O)[CH]C(N)=O + [H] | 93.1
vinyl: C=CCNC(=O)CC(N)=O | C=CCNC(=O)[CH]C(N)=O + [H] | 93.1
chloro: NC(=O)CC(=O)NCCl | NC(=O)[CH]C(=O)NCCl + [H] | 93.2
trifluoromethyl: NC(=O)CC(=O)NCC(F)(F)F | NC(=O)[CH]C(=O)NCC(F)(F)F + [H] | 93.2
methylthio: CSCNC(=O)CC(N)=O | CSCNC(=O)[CH]C(N)=O + [H] | 93.4
methoxy: COCNC(=O)CC(N)=O | COCNC(=O)[CH]C(N)=O + [H] | 93.4
benzyl: NC(=O)CC(=O)NCCc1ccccc1 | NC(=O)[CH]C(=O)NCCc1ccccc1 + [H] | 93.4
4-(trifluoromethyl)phenyl: NC(=O)CC(=O)NCc1ccc(C(F)(F)F)cc1 | NC(=O)[CH]C(=O)NCc1ccc(C(F)(F)F)cc1 + [H] | 93.5
nitro: NC(=O)CC(=O)NC[N+](=O)[O-] | NC(=O)[CH]C(=O)NC[N+](=O)[O-] + [H] | 93.5
cyano: N#CCNC(=O)CC(N)=O | N#CCNC(=O)[CH]C(N)=O + [H] | 94.6

dimethylamino: CN(C)CC(=O)CCl | CN(C)C[C]=O + [CH2]Cl | 78.4
tert-butyl: CC(C)(C)CC(=O)CCl | CC(C)(C)C[C]=O + [CH2]Cl | 78.5
amino: NCC(=O)CCl | NC[C]=O + [CH2]Cl | 78.7
bromo: O=C(CCl)CBr | O=[C]CBr + [CH2]Cl | 78.9
methoxy: COCC(=O)CCl | COC[C]=O + [CH2]Cl | 79.2
chloro: O=C(CCl)CCl | O=[C]CCl + [CH2]Cl | 79.3
vinyl: C=CCC(=O)CCl | C=CC[C]=O + [CH2]Cl | 79.5
H: CC(=O)CCl | C[C]=O + [CH2]Cl | 79.6
cyclopropyl: O=C(CCl)CC1CC1 | O=[C]CC1CC1 + [CH2]Cl | 79.6
isopropyl: CC(C)CC(=O)CCl | CC(C)C[C]=O + [CH2]Cl | 79.7
ethyl: CCCC(=O)CCl | CCC[C]=O + [CH2]Cl | 79.7
trifluoromethyl: O=C(CCl)CC(F)(F)F | O=[C]CC(F)(F)F + [CH2]Cl | 79.7
methyl: CCC(=O)CCl | CC[C]=O + [CH2]Cl | 79.8
fluoro: O=C(CF)CCl | O=[C]CF + [CH2]Cl | 79.8
benzyl: O=C(CCl)CCc1ccccc1 | O=[C]CCc1ccccc1 + [CH2]Cl | 79.9
carbamoyl: NC(=O)CC(=O)CCl | NC(=O)C[C]=O + [CH2]Cl | 79.9
mercapto: O=C(CS)CCl | O=[C]CS + [CH2]Cl | 80.0
hydroperoxy: O=C(CCl)COO | O=[C]COO + [CH2]Cl | 80.1
aminomethyl: NCCC(=O)CCl | NCC[C]=O + [CH2]Cl | 80.3
methylthio: CSCC(=O)CCl | CSC[C]=O + [CH2]Cl | 80.6
hydroxymethyl: O=C(CCl)CCO | O=[C]CCO + [CH2]Cl | 80.6
acetoxy: CC(=O)OCC(=O)CCl | CC(=O)OC[C]=O + [CH2]Cl | 80.7
ethynyl: C#CCC(=O)CCl | C#CC[C]=O + [CH2]Cl | 80.7
phenyl: O=C(CCl)Cc1ccccc1 | O=[C]Cc1ccccc1 + [CH2]Cl | 80.7
nitro: O=C(CCl)C[N+](=O)[O-] | O=[C]C[N+](=O)[O-] + [CH2]Cl | 80.8
formyl: O=CCC(=O)CCl | O=[C]CC=O + [CH2]Cl | 81.0
acetyl: CC(=O)CC(=O)CCl | CC(=O)C[C]=O + [CH2]Cl | 81.2
cyano: N#CCC(=O)CCl | N#CC[C]=O + [CH2]Cl | 81.3
acetamido: CC(=O)NCC(=O)CCl | CC(=O)NC[C]=O + [CH2]Cl | 81.6
methoxycarbonyl: COC(=O)CC(=O)CCl | COC(=O)C[C]=O + [CH2]Cl | 81.6
carboxy: O=C(O)CC(=O)CCl | O=[C]CC(=O)O + [CH2]Cl | 81.7
hydroxy: O=C(CO)CCl | O=[C]CO + [CH2]Cl | 81.9
methylsulfonyl: CS(=O)(=O)CC(=O)CCl | CS(=O)(=O)C[C]=O + [CH2]Cl | 82.8

Proton affinity

substituent: molecule | product | proton affinity (kcal/mol)
cyano: N#CC1CC(=O)NC1=O | N#CC1CC(=[OH+])NC1=O | 184.5
nitro: O=C1CC([N+](=O)[O-])C(=O)N1 | O=C1NC(=[OH+])CC1[N+](=O)[O-] | 185.1
trifluoromethyl: O=C1CC(C(F)(F)F)C(=O)N1 | O=C1NC(=[OH+])CC1C(F)(F)F | 188.9
chloro: O=C1CC(Cl)C(=O)N1 | O=C1NC(=[OH+])CC1Cl | 190.3
difluoromethyl: O=C1CC(C(F)F)C(=O)N1 | O=C1NC(=[OH+])CC1C(F)F | 191.9
4-nitrophenyl: O=C1CC(c2ccc([N+](=O)[O-])cc2)C(=O)N1 | O=C1NC(=[OH+])CC1c1ccc([N+](=O)[O-])cc1 | 192.5
hydroxy: O=C1CC(O)C(=O)N1 | O=C1NC(=[OH+])CC1O | 192.7
formyl: O=CC1CC(=O)NC1=O | O=CC1CC(=[OH+])NC1=O | 192.7
methylsulfonyl: CS(=O)(=O)C1CC(=O)NC1=O | CS(=O)(=O)C1CC(=[OH+])NC1=O | 192.8
carboxy: O=C1CC(C(=O)O)C(=O)N1 | O=C(O)C1CC(=[OH+])NC1=O | 193.0
cyanomethyl: N#CCC1CC(=O)NC1=O | N#CCC1CC(=[OH+])NC1=O | 193.2
mercapto: O=C1CC(S)C(=O)N1 | O=C1NC(=[OH+])CC1S | 193.4
4-pyridyl: O=C1CC(c2ccncc2)C(=O)N1 | O=C1NC(=[OH+])CC1c1ccncc1 | 194.4
carbamoyl: NC(=O)C1CC(=O)NC1=O | NC(=O)C1CC(=[OH+])NC1=O | 195.2
phenoxy: O=C1CC(Oc2ccccc2)C(=O)N1 | O=C1NC(=[OH+])CC1Oc1ccccc1 | 195.3
methoxy: COC1CC(=O)NC1=O | COC1CC(=[OH+])NC1=O | 196.1
methoxycarbonyl: COC(=O)C1CC(=O)NC1=O | COC(=O)C1CC(=[OH+])NC1=O | 196.2
vinyl: C=CC1CC(=O)NC1=O | C=CC1CC(=[OH+])NC1=O | 196.5
4-chlorophenyl: O=C1CC(c2ccc(Cl)cc2)C(=O)N1 | O=C1NC(=[OH+])CC1c1ccc(Cl)cc1 | 196.6
4-fluorophenyl: O=C1CC(c2ccc(F)cc2)C(=O)N1 | O=C1NC(=[OH+])CC1c1ccc(F)cc1 | 196.8
propynyl: CC#CC1CC(=O)NC1=O | CC#CC1CC(=[OH+])NC1=O | 196.9
methyl: CC1CC(=O)NC1=O | CC1CC(=[OH+])NC1=O | 197.2
silyl: O=C1CC([SiH3])C(=O)N1 | O=C1NC(=[OH+])CC1[SiH3] | 197.3
acetoxy: CC(=O)OC1CC(=O)NC1=O | CC(=O)OC1CC(=[OH+])NC1=O | 197.6
isopropenyl: C=C(C)C1CC(=O)NC1=O | C=C(C)C1CC(=[OH+])NC1=O | 197.8
2-thienyl: O=C1CC(c2cccs2)C(=O)N1 | O=C1NC(=[OH+])CC1c1cccs1 | 197.8
ethyl: CCC1CC(=O)NC1=O | CCC1CC(=[OH+])NC1=O | 198.1
dimethylamino: CN(C)C1CC(=O)NC1=O | CN(C)C1CC(=[OH+])NC1=O | 198.2
2-furyl: O=C1CC(c2ccco2)C(=O)N1 | O=C1NC(=[OH+])CC1c1ccco1 | 198.2
phenyl: O=C1CC(c2ccccc2)C(=O)N1 | O=C1NC(=[OH+])CC1c1ccccc1 | 198.8
allyl: C=CCC1CC(=O)NC1=O | C=CCC1CC(=[OH+])NC1=O | 199.0
isopropyl: CC(C)C1CC(=O)NC1=O | CC(C)C1CC(=[OH+])NC1=O | 199.1
hydroxymethyl: O=C1CC(CO)C(=O)N1 | O=C1NC(=[OH+])CC1CO | 199.9
4-methoxyphenyl: COc1ccc(C2CC(=O)NC2=O)cc1 | COc1ccc(C2CC(=[OH+])NC2=O)cc1 | 200.6
benzyl: O=C1CC(Cc2ccccc2)C(=O)N1 | O=C1NC(=[OH+])CC1Cc1ccccc1 | 201.3
methoxymethyl: COCC1CC(=O)NC1=O | COCC1CC(=[OH+])NC1=O | 201.4
4-aminophenyl: Nc1ccc(C2CC(=O)NC2=O)cc1 | Nc1ccc(C2CC(=[OH+])NC2=O)cc1 | 201.7
trimethylsilyl: C[Si](C)(C)C1CC(=O)NC1=O | C[Si](C)(C)C1CC(=[OH+])NC1=O | 202.3
2-hydroxyethyl: O=C1CC(CCO)C(=O)N1 | O=C1NC(=[OH+])CC1CCO | 202.8
2-oxopropyl: CC(=O)CC1CC(=O)NC1=O | CC(=O)CC1CC(=[OH+])NC1=O | 203.3